Bonds broken and formed (computed, gas phase, 298.15 K, bond dissociation enthalpies in kcal/mol, ±0.5 kcal/mol):

CN(C=CCCl)CCO + methane, C → CC=CN(C)CCO + chloromethane, CCl; broken C-C in CN(C=CCCl)CCO 101.4, C-H in methane, C 104.7; formed C-C in CC=CN(C)CCO 102.0, C-H in chloromethane, CCl 99.1; ΔH 206.1 - 201.1 = 5.0 kcal/mol